Conformers of C[Si](C)(C)CC[C@H](F)Br (calculated, isolated molecules, atoms numbered as in the SMILES, hydrogens last, ±0.4 kJ/mol)

| conformer | shape | energy above the lowest (kJ/mol) |
| --- | --- | --- |
| 1 | C1-Si2-C5-C6 61°; Si2-C5-C6-C7 178°; C5-C6-C7-F8 -172° | 0.00 |
| 2 | C1-Si2-C5-C6 -60°; Si2-C5-C6-C7 179°; C5-C6-C7-F8 -63° | 0.09 |
| 3 | C1-Si2-C5-C6 160°; Si2-C5-C6-C7 60°; C5-C6-C7-F8 -177° | 4.37 |
| 4 | C1-Si2-C5-C6 -41°; Si2-C5-C6-C7 -61°; C5-C6-C7-F8 -58° | 5.51 |
| 5 | C1-Si2-C5-C6 180°; Si2-C5-C6-C7 115°; C5-C6-C7-F8 -61° | 9.97 |